Enthalpies of isomers (calculated, isolated molecules, 298.15 K)

C10H12N4O2S (±0.3 kcal/mol):

isomer: ΔH relative to the lowest isomer listed (kcal/mol)
- N#C/C(=N/O)C1(Sc2ncon2)CCCCC1: 3.5
- N#C/C(=N\O)C1(Sc2ncon2)CCCCC1: 0.0

C6H12N2 (±0.18 kcal/mol):

- C=C[C@H](N)N/C=C\C: 0.1
- C=C[C@H](N)N/C=C/C: 0.0

C7H12F2N2 (±0.2 kcal/mol):

- C=C[C@H](CN)N/C=C\C(F)F: 3.2
- C=C[C@H](CN)N/C=C/C(F)F: 0.0

C8H17NO4S (±0.6 kcal/mol):

- CC(C)(C)[C@H](N)C(=O)OCS(C)(=O)=O: 5.8
- CC(C)(C)COC(=O)[C@H](N)S(C)(=O)=O: 0.0

C12H9NS (±0.6 kcal/mol):

- C(=Cc1ccncc1)=Cc1cccs1: 44.5
- CSc1cccc2ccc(C#N)cc12: 2.7
- c1csc(-c2c[nH]c3ccccc23)c1: 1.8
- CSc1ccc2cccc(C#N)c2c1: 0.0

C13H14S (±0.2 kcal/mol):

- C=CC(C=C)S/C=C\c1ccccc1: 0.3
- C=CC(C=C)S/C=C/c1ccccc1: 0.0

C12H16N2O (±0.2 kcal/mol):

- C=C[C@H](N/C=C/OC)c1ccc(N)cc1: 2.4
- C=C[C@H](N/C=C\OC)c1ccc(N)cc1: 0.0

C8H10Si (±0.19 kcal/mol):

- [SiH3][C@H]1C=CC2=CC=C[C@@H]21: 2.2
- [SiH3][C@H]1C=CC2=CC=C[C@H]21: 0.0